**Conformers (computed, isolated molecules, atoms numbered as in the SMILES, hydrogens last, from a machine-learned potential, ±0.4 kJ/mol)**

**C(=N\C1CCNCC1)/[C@@H]1CCC[C@@H]2NCCCC[C@H]12**

conformer: shape | relative energy (kJ/mol)
- 1: C1-N2-C3-C4 -112°; N2-C1-C9-C10 0° | 0.0
- 2: C1-N2-C3-C4 127°; N2-C1-C9-C10 7° | 3.4
- 3: C1-N2-C3-C4 -126°; N2-C1-C9-C10 1° | 3.9
- 4: C1-N2-C3-C4 109°; N2-C1-C9-C10 100°; hydrogen bond N14-H···N2 1.99 Å | 7.0

**C(=N/C1CCNCC1)/[C@@H]1N[C@@H]2CCCN[C@@H]2CS1**

- 1: C1-N2-C3-C4 -124°; N2-C1-C9-N10 -158° | 0.0
- 2: C1-N2-C3-C4 -109°; N2-C1-C9-N10 -161° | 16.3
- 3: C1-N2-C3-C4 69°; N2-C1-C9-N10 -130° | 16.4
- 4: C1-N2-C3-C4 -117°; N2-C1-C9-N10 66° | 20.5